## Calculated conformers (gas phase, atoms numbered as in the SMILES, hydrogens last, ±0.4 kJ/mol)

### CC#Cc1ccc(-c2ccc(OC)cc2)s1

{"conformer": "1", "shape": "C6-C7-C8-C9 152°; C10-C11-O12-C13 1°", "energy_above_the_lowest_kj_per_mol": 0.0}
{"conformer": "2", "shape": "C6-C7-C8-C9 -151°; C10-C11-O12-C13 1°", "energy_above_the_lowest_kj_per_mol": 0.0}
{"conformer": "3", "shape": "C6-C7-C8-C9 153°; C10-C11-O12-C13 -180°", "energy_above_the_lowest_kj_per_mol": 0.3}
{"conformer": "4", "shape": "C6-C7-C8-C9 26°; C10-C11-O12-C13 0°", "energy_above_the_lowest_kj_per_mol": 0.3}

### C[C@](COC(F)(F)F)(CC(N)=O)c1nnc[nH]1

{"conformer": "1", "shape": "C1-C2-C3-O4 -64°; C2-C3-O4-C5 177°; C3-O4-C5-F6 -60°; C1-C2-C9-C10 168°; C2-C9-C10-N11 -101°; hydrogen bond N17-H···O12 1.82 Å", "energy_above_the_lowest_kj_per_mol": 0.0}
{"conformer": "2", "shape": "C1-C2-C3-O4 -59°; C2-C3-O4-C5 178°; C3-O4-C5-F6 179°; C1-C2-C9-C10 -41°; C2-C9-C10-N11 118°; hydrogen bond N17-H···O12 1.84 Å", "energy_above_the_lowest_kj_per_mol": 1.5}
{"conformer": "3", "shape": "C1-C2-C3-O4 -60°; C2-C3-O4-C5 166°; C3-O4-C5-F6 -64°; C1-C2-C9-C10 -42°; C2-C9-C10-N11 116°; hydrogen bond N17-H···O12 1.83 Å", "energy_above_the_lowest_kj_per_mol": 1.6}
{"conformer": "4", "shape": "C1-C2-C3-O4 56°; C2-C3-O4-C5 -175°; C3-O4-C5-F6 -179°; C1-C2-C9-C10 169°; C2-C9-C10-N11 97°; hydrogen bond N11-H···N14 2.17 Å; hydrogen bond N17-H···O4 2.21 Å", "energy_above_the_lowest_kj_per_mol": 2.2}
{"conformer": "5", "shape": "C1-C2-C3-O4 60°; C2-C3-O4-C5 177°; C3-O4-C5-F6 -61°; C1-C2-C9-C10 -40°; C2-C9-C10-N11 -84°; hydrogen bond N11-H···N14 2.06 Å", "energy_above_the_lowest_kj_per_mol": 6.9}

### O/N=C/[C@H]1[C@H](NO)N[C@H]2CCCS[C@@H]12

{"conformer": "1", "shape": "H15-O1-N2-C3 -179°; N2-C3-C4-C5 112°; C4-C5-N6-O7 166°; C5-N6-O7-H20 98°; N8 on C9 axial; C4 on C14 equatorial", "energy_above_the_lowest_kj_per_mol": 0.0}
{"conformer": "2", "shape": "H15-O1-N2-C3 -178°; N2-C3-C4-C5 -146°; C4-C5-N6-O7 -73°; C5-N6-O7-H20 -46°; N8 on C9 axial; C4 on C14 equatorial; hydrogen bond O7-H···N8 2.11 Å", "energy_above_the_lowest_kj_per_mol": 3.2}
{"conformer": "3", "shape": "H15-O1-N2-C3 -178°; N2-C3-C4-C5 -6°; C4-C5-N6-O7 53°; C5-N6-O7-H20 123°; N8 on C9 equatorial; C4 on C14 axial", "energy_above_the_lowest_kj_per_mol": 9.0}

### O/N=C/[C@H]1[C@@H](NO)N[C@@H]2CCCS[C@H]12

{"conformer": "1", "shape": "H15-O1-N2-C3 -177°; N2-C3-C4-C5 115°; C4-C5-N6-O7 -80°; C5-N6-O7-H20 110°; N8 on C9 axial; C4 on C14 equatorial", "energy_above_the_lowest_kj_per_mol": 0.0}
{"conformer": "2", "shape": "H15-O1-N2-C3 178°; N2-C3-C4-C5 121°; C4-C5-N6-O7 176°; C5-N6-O7-H20 -45°; N8 on C9 axial; C4 on C14 equatorial; hydrogen bond O7-H···N8 2.15 Å", "energy_above_the_lowest_kj_per_mol": 8.0}
{"conformer": "3", "shape": "H15-O1-N2-C3 178°; N2-C3-C4-C5 -118°; C4-C5-N6-O7 165°; C5-N6-O7-H20 125°", "energy_above_the_lowest_kj_per_mol": 8.4}
{"conformer": "4", "shape": "H15-O1-N2-C3 178°; N2-C3-C4-C5 -105°; C4-C5-N6-O7 171°; C5-N6-O7-H20 123°; N8 on C9 axial; C4 on C14 equatorial", "energy_above_the_lowest_kj_per_mol": 9.6}
{"conformer": "5", "shape": "H15-O1-N2-C3 -179°; N2-C3-C4-C5 118°; C4-C5-N6-O7 168°; C5-N6-O7-H20 124°", "energy_above_the_lowest_kj_per_mol": 11.6}

### NC(=O)[C@H](F)CC(F)(F)F

{"conformer": "1", "shape": "H11-N1-C2-O3 180°; N1-C2-C4-F5 -4°; C2-C4-C6-C7 -166°; C4-C6-C7-F8 177°", "energy_above_the_lowest_kj_per_mol": 0.0}
{"conformer": "2", "shape": "H11-N1-C2-O3 -173°; N1-C2-C4-F5 -4°; C2-C4-C6-C7 70°; C4-C6-C7-F8 -170°", "energy_above_the_lowest_kj_per_mol": 4.1}
{"conformer": "3", "shape": "H11-N1-C2-O3 8°; N1-C2-C4-F5 23°; C2-C4-C6-C7 -67°; C4-C6-C7-F8 -47°", "energy_above_the_lowest_kj_per_mol": 14.6}

### CC(C)c1cncc(C2CC2)c1

{"conformer": "1", "shape": "C1-C2-C4-C5 -117°; C7-C8-C9-C10 -145°", "energy_above_the_lowest_kj_per_mol": 0.0}
{"conformer": "2", "shape": "C1-C2-C4-C5 -62°; C7-C8-C9-C10 145°", "energy_above_the_lowest_kj_per_mol": 1.7}
{"conformer": "3", "shape": "C1-C2-C4-C5 62°; C7-C8-C9-C10 35°", "energy_above_the_lowest_kj_per_mol": 3.4}
{"conformer": "4", "shape": "C1-C2-C4-C5 -118°; C7-C8-C9-C10 -56°", "energy_above_the_lowest_kj_per_mol": 4.3}
{"conformer": "5", "shape": "C1-C2-C4-C5 -62°; C7-C8-C9-C10 -126°", "energy_above_the_lowest_kj_per_mol": 6.1}